Conformers of O=C[C@H]([SiH3])/C=C/CO (calculated, gas phase, atoms numbered as in the SMILES, hydrogens last, ±0.4 kJ/mol)

conformer: shape | relative energy (kJ/mol)
1: O1-C2-C3-Si4 101°; C2-C3-C5-C6 -146°; C5-C6-C7-O8 -120°; C6-C7-O8-H18 57° | 0.00
2: O1-C2-C3-Si4 103°; C2-C3-C5-C6 -141°; C5-C6-C7-O8 -4°; C6-C7-O8-H18 -61° | 2.20
3: O1-C2-C3-Si4 98°; C2-C3-C5-C6 -150°; C5-C6-C7-O8 5°; C6-C7-O8-H18 62° | 3.92
4: O1-C2-C3-Si4 102°; C2-C3-C5-C6 -148°; C5-C6-C7-O8 123°; C6-C7-O8-H18 172° | 4.69
5: O1-C2-C3-Si4 100°; C2-C3-C5-C6 -148°; C5-C6-C7-O8 116°; C6-C7-O8-H18 67° | 6.36

18
O=C[C@H]([SiH3])/C=C/CO conformer 1, 0.00 kJ/mol
O -1.7993 0.0980 2.3459
C -0.6005 0.2437 2.3859
C 0.2832 0.3519 1.1812
Si 0.6921 2.1887 0.9072
C -0.3332 -0.1837 -0.0706
C 0.3433 -0.7937 -1.0461
C -0.3060 -1.3095 -2.2890
O -0.1316 -2.7138 -2.4347
H -0.0810 0.3454 3.3556
H 1.2402 -0.1285 1.4043
H -0.5112 2.8614 0.3898
H 1.7882 2.2657 -0.0728
H 1.1089 2.8129 2.1790
H -1.4017 -0.0273 -0.1697
H 1.4111 -0.9655 -0.9511
H 0.1530 -0.8732 -3.1748
H -1.3663 -1.0413 -2.2916
H -0.4891 -3.1314 -1.6486

18
O=C[C@H]([SiH3])/C=C/CO conformer 2, 2.20 kJ/mol
O 0.5017 -2.6594 -1.0087
C -0.4930 -2.0214 -1.2598
C -0.7283 -0.6056 -0.8318
Si -0.4437 0.5300 -2.3292
C 0.1634 -0.1537 0.2797
C -0.2298 0.6290 1.2841
C 0.6631 1.0898 2.3967
O 1.9694 0.5578 2.3475
H -1.3000 -2.4618 -1.8730
H -1.7874 -0.4937 -0.5813
H -1.1655 0.0086 -3.5080
H -0.9534 1.8678 -1.9842
H 1.0002 0.5840 -2.6122
H 1.1949 -0.4772 0.2191
H -1.2612 0.9654 1.3404
H 0.7809 2.1728 2.3507
H 0.1849 0.8649 3.3562
H 1.9038 -0.3974 2.4138

18
O=C[C@H]([SiH3])/C=C/CO conformer 3, 3.92 kJ/mol
O 2.1079 1.8486 0.9729
C 2.0385 1.4453 -0.1637
C 0.9437 0.5690 -0.6894
Si -0.3153 1.6714 -1.5877
C 0.2158 -0.1975 0.3706
C -0.3450 -1.3906 0.1738
C -1.0982 -2.1585 1.2184
O -1.2699 -1.4665 2.4361
H 2.7930 1.7481 -0.9119
H 1.3603 -0.0865 -1.4593
H 0.3702 2.5944 -2.5153
H -1.2238 0.7909 -2.3424
H -1.0651 2.4413 -0.5806
H 0.1563 0.2793 1.3411
H -0.2695 -1.8726 -0.7970
H -2.0633 -2.4725 0.8060
H -0.5534 -3.0691 1.4692
H -1.7821 -0.6746 2.2593

18
O=C[C@H]([SiH3])/C=C/CO conformer 4, 4.69 kJ/mol
O -2.2859 -1.1745 -1.7439
C -1.5042 -0.3337 -2.1207
C -0.3540 0.1827 -1.3135
Si 1.2384 -0.6548 -1.9306
C -0.4757 -0.0758 0.1537
C -0.0027 0.7306 1.1040
C -0.1364 0.4393 2.5594
O 1.1710 0.4271 3.1261
H -1.5846 0.0881 -3.1385
H -0.2231 1.2457 -1.5353
H 1.2352 -2.0583 -1.4856
H 1.2986 -0.5986 -3.4058
H 2.3810 0.0724 -1.3544
H -0.9707 -1.0011 0.4257
H 0.5084 1.6519 0.8445
H -0.7446 1.2123 3.0387
H -0.6347 -0.5235 2.6976
H 1.0840 0.3704 4.0787